Reaction energies, calculated (gas phase, 298.15 K, ±0.03 eV)

reaction: heat of reaction (eV), ΔG (eV), log10 K
CC(O)(C#N)CC=CC(O)[N+](=O)[O-] ⇌ CC(=O)CC=CC(O)[N+](=O)[O-] + C#N (hydrogen cyanide): 0.463, 0.017, -0.3
CC(C)=O (acetone) + CC=CC(O)[N+](=O)[O-] ⇌ CC(=O)CC=CC(O)[N+](=O)[O-] + C (methane): -0.068, 0.105, -1.8
Fc1ccc(C2C(Br)CC3=CC=CC32)cc1 ⇌ Fc1ccc(C2C=CC3=CC=CC32)cc1 + Br (hydrogen bromide): 0.653, 0.179, -3.0
Fc1ccc(C2C=CC3=CC=CC32)c(Cl)c1 + Cl (hydrogen chloride) ⇌ Fc1ccc(C2C=CC3=CC=CC32)cc1 + ClCl (chlorine): 1.255, 1.206, -20.4